# Isomers, calculated (gas phase, 298.15 K)

## C8H14BrNO4S2 (±0.3 kcal/mol)

isomer                                         ΔH relative to the lowest isomer listed (kcal/mol)
C[C@@H]1CC[C@](C=O)(S(N)(=O)=O)SO[C@]1(C)Br    2.4
C[C@@H]1CC[C@](C=O)(S(N)(=O)=O)SO[C@@]1(C)Br   1.1
C[C@@H]1CC[C@@](C=O)(S(N)(=O)=O)SO[C@@]1(C)Br  0.0
C[C@@H]1CC[C@@](C=O)(S(N)(=O)=O)SO[C@]1(C)Br   1.5

## C7H6FNOS (±0.2 kcal/mol)

isomer                ΔH relative to the lowest isomer listed (kcal/mol)
O/N=C\c1ccc(S)c(F)c1  1.9
O/N=C/c1ccc(S)c(F)c1  0.0

## C10H18 (±0.2 kcal/mol)

isomer                    ΔH relative to the lowest isomer listed (kcal/mol)
CC[C@@H]1CCC[C@@H]1C1CC1  1.2
CC[C@@H]1CCC[C@H]1C1CC1   0.0

## C12H19N3O6S2 (±1 kcal/mol)

isomer                                                  ΔH relative to the lowest isomer listed (kcal/mol)
CS(=O)(=O)C1(NS(=O)(=O)c2cc(OCC=O)n[nH]2)CCCCC1         24.8
CS[C@@]1(C)C[C@H](S(N)(=O)=O)C[C@H]1C(=O)Oc1nnc(CCO)o1  0.0

## C5H8ClF3 (±0.4 kcal/mol)

isomer                 ΔH relative to the lowest isomer listed (kcal/mol)
C[C@@H](CCCl)C(F)(F)F  1.6
CC(C)(Cl)CC(F)(F)F     0.0
C[C@@H](CCl)CC(F)(F)F  2.0

## C13H15NO2 (±0.3 kcal/mol)

isomer                         ΔH relative to the lowest isomer listed (kcal/mol)
C=CCCC(=O)/C=C(\O)c1ccc(N)cc1  0.0
C=CCCC(=O)/C=C(/O)c1ccc(N)cc1  13.6

## C6H6F3NO5 (±0.2 kcal/mol)

isomer                        ΔH relative to the lowest isomer listed (kcal/mol)
CC(=O)O/C=N\OC(=O)COC(F)(F)F  0.0
CC(=O)O/C=N/OC(=O)COC(F)(F)F  1.3

## C11H8ClN (±0.2 kcal/mol)

isomer                    ΔH relative to the lowest isomer listed (kcal/mol)
N#Cc1ccc(/C=C\C=C\Cl)cc1  3.0
N#Cc1ccc(/C=C/C=C\Cl)cc1  0.0
N#Cc1ccc(/C=C/C=C/Cl)cc1  0.6
N#Cc1ccc(/C=C\C=C/Cl)cc1  2.6